# Torsional energies, calculated (gas phase, the rest relaxed at each angle, atoms numbered as in the SMILES, hydrogens last, machine-learned potential, ±0.1 kcal/mol)

## N#CCc1cc(-c2ccncc2)[nH]n1

C5-C6-C7-C8 angle (degrees): energy (kcal/mol)
-120: 1.3
-60: 1.4
0: 0.2
60: 1.4
120: 1.3
180: 0.2

## Cc1ccc(/C=C/Br)cc1

C4-C5-C6-C7 angle (degrees): energy (kcal/mol)
-120: 1.8
-60: 1.8
0: 0.0
60: 1.8
120: 1.8
180: 0.0

## N#Cc1ccc(/C=C/S)cc1

C5-C6-C7-C8 angle (degrees): energy (kcal/mol)
-120: 2.1
-60: 2.1
0: 0.1
60: 2.1
120: 2.1
180: 0.1